## Reaction thermochemistry (computed, gas phase, 298.15 K, machine-learned potential, ±3 kJ/mol)

reaction: type; ΔH (kJ/mol)
N#CC1CC(=O)OC1=O + ClCl -> N#CC1(Cl)CC(=O)OC1=O + Cl: chlorination of a saturated carbon; -87.0
N#CC1CC(=O)OC1=O + ClCl -> N#CC1C(=O)OC(=O)C1Cl + Cl: chlorination of a saturated carbon; -92.1